Electron affinities of radicals (computed, isolated molecules, 298.15 K, ±0.03 eV):

radical	anion	electron affinity (eV)
C[N]c1ccc(C(C)C)c(C=CC2Cc3ccccc3C2)c1	C[N-]c1ccc(C(C)C)c(C=CC2Cc3ccccc3C2)c1	1.675